# Calculated bonds broken and formed (gas phase, 298.15 K, bond dissociation enthalpies in kcal/mol, from a machine-learned potential, ±0.5 kcal/mol)

CCOc1ccoc1 + N (ammonia) → CCN (ethylamine) + Oc1ccoc1
Broken: C-O in CCOc1ccoc1 62.4, N-H in N (ammonia) 107.2
Formed: C-N in CCN (ethylamine) 85.1, O-H in Oc1ccoc1 81.0
ΔH = 169.6 - 166.1 = 3.5 kcal/mol

CCOc1cnc(O)s1 + [H][H] (hydrogen) → CCOc1cncs1 + O (water)
Broken: C-O in CCOc1cnc(O)s1 111.6, H-H in [H][H] (hydrogen) 104.1
Formed: C-H in CCOc1cncs1 110.3, O-H in O (water) 118.6
ΔH = 215.7 - 228.9 = -13.2 kcal/mol

CCOc1cnc[nH]1 + S (hydrogen sulfide) → Sc1cnc[nH]1 + CCO (ethanol)
Broken: C-O in CCOc1cnc[nH]1 107.1, S-H in S (hydrogen sulfide) 90.9
Formed: C-S in Sc1cnc[nH]1 95.5, O-H in CCO (ethanol) 104.8
ΔH = 198.0 - 200.3 = -2.3 kcal/mol